Computed isomers of C4H7ClOS (isolated molecules, 298.15 K, from a machine-learned potential, ±1.4 kJ/mol)

| isomer | ΔH relative to the lowest isomer listed (kJ/mol) |
| --- | --- |
| Cl[C@@H]1COCSC1 | 0.0 |
| C[S@@](=O)/C=C/CCl | 98.0 |